**Calculated conformers (gas phase, atoms numbered as in the SMILES, hydrogens last, machine-learned potential, ±0.004 eV)**

O=C(OC1CCCC1)[C@H]1CCCSC1:

conformer	shape	relative energy (eV)
1	O1-C2-O3-C4 2°; C2-O3-C4-C5 79°; O1-C2-C9-C10 -113°; C2 on C9 equatorial	0.000
2	O1-C2-O3-C4 -3°; C2-O3-C4-C5 167°; O1-C2-C9-C10 -27°; C2 on C9 equatorial	0.002
3	O1-C2-O3-C4 2°; C2-O3-C4-C5 -166°; O1-C2-C9-C10 -107°; C2 on C9 equatorial	0.038
4	O1-C2-O3-C4 -1°; C2-O3-C4-C5 -80°; O1-C2-C9-C10 -33°; C2 on C9 equatorial	0.045
5	O1-C2-O3-C4 -1°; C2-O3-C4-C5 -67°; O1-C2-C9-C10 -168°; C2 on C9 equatorial	0.151

O=C(OC1CCCC1)N1CCCN[C@]2([N+](=O)[O-])CCCC[C@H]12:

conformer	shape	relative energy (eV)
1	O1-C2-O3-C4 -3°; C2-O3-C4-C5 -82°; O1-C2-N9-C10 -14°; N13-C14-N15-O16 -13°; N13 on C14 axial; N15 on C14 equatorial; N9 on C22 equatorial	0.000
2	O1-C2-O3-C4 -4°; C2-O3-C4-C5 -81°; O1-C2-N9-C10 167°; N13-C14-N15-O16 -45°	0.051
3	O1-C2-O3-C4 5°; C2-O3-C4-C5 -169°; O1-C2-N9-C10 161°; N13-C14-N15-O16 166°; N13 on C14 axial; N15 on C14 equatorial; N9 on C22 equatorial	0.078
4	O1-C2-O3-C4 2°; C2-O3-C4-C5 -78°; O1-C2-N9-C10 163°; N13-C14-N15-O16 165°; N13 on C14 axial; N15 on C14 equatorial; N9 on C22 equatorial	0.083
5	O1-C2-O3-C4 0°; C2-O3-C4-C5 -78°; O1-C2-N9-C10 -12°; N13-C14-N15-O16 136°	0.158